Geometry of CN(CF)C(=O)CBr, C4H7BrFNO (computed, isolated molecules, Å, at the energy minimum)

15
CN(CF)C(=O)CBr C4H7BrFNO
C -1.316 1.201 -0.743
N -0.290 0.255 -0.325
C 0.958 0.274 -0.985
F 1.783 1.282 -0.482
C -0.474 -0.359 0.888
O -1.481 -0.187 1.545
C 0.619 -1.274 1.400
Br 0.643 -2.948 0.412
H -1.194 1.393 -1.805
H -1.239 2.140 -0.195
H -2.294 0.772 -0.556
H 0.808 0.490 -2.039
H 1.486 -0.666 -0.863
H 0.380 -1.525 2.425
H 1.613 -0.847 1.326

Rotational constants (GHz): 2.078, 0.805, 0.673